**Geometry and vibrations, computed (gas phase, Å, at the energy minimum)**

CP(C)c1nc2c(C(=O)Nc3cncnc3)nccc2[nH]1, C13H13N6OP

34
CP(C)c1nc2c(C(=O)Nc3cncnc3)nccc2[nH]1 C13H13N6OP
C 0.1362 -3.7477 -1.9000
H 3.6837 1.7411 3.9684
N -1.9426 -4.9096 -3.2534
O 0.6541 -1.3094 -0.4593
C -0.4689 1.2262 0.4593
H -3.0668 3.4712 0.6906
N -2.4136 0.4424 -0.6625
H -0.4405 4.0402 1.9485
C -0.7404 -5.4689 -3.1020
C -1.1783 2.3924 0.8121
P 2.3494 3.0884 2.4797
H 3.5097 1.8574 0.7179
C -2.4999 2.5891 0.4329
H 1.9620 1.4908 4.2657
C -3.0617 1.5649 -0.3095
H 4.5751 3.0200 1.5523
H -2.2681 -1.4163 -1.5734
N -0.2886 3.1392 1.5311
C -2.0977 -3.7146 -2.6972
H -3.0683 -3.2423 -2.8092
N 0.2996 -4.9501 -2.4576
H 0.9726 -3.3171 -1.3747
H 3.4116 3.5960 0.3564
C -1.0809 -3.0685 -1.9942
C -1.1457 0.2588 -0.2958
C 0.8914 2.4276 1.5898
H 2.7327 0.7068 2.8682
C 2.7156 1.6017 3.4880
C -0.4953 -1.0284 -0.7297
C 3.5796 2.8589 1.1396
H -4.0870 1.6382 -0.6448
N -1.3479 -1.8168 -1.4468
N 0.8185 1.2810 0.9602
H -0.5996 -6.4423 -3.5507

Harmonic vibrations (cm^-1): 13, 20, 39, 52, 53, 78, 114, 123, 186, 205, 206, 211, 222, 231, 253, 272, 302, 336, 349, 371, 416, 472, 485, 516, 518, 527, 598, 622, 628, 645, 684, 687, 695, 705, 732, 739, 757, 817, 822, 839, 840, 884, 896, 898, 915, 926, 969, 974, 976, 984, 1000, 1030, 1054, 1094, 1136, 1153, 1192, 1214, 1217, 1237, 1296, 1302, 1317, 1317, 1332, 1347, 1372, 1417, 1438, 1451, 1462, 1468, 1471, 1473, 1483, 1487, 1513, 1565, 1607, 1624, 1631, 1655, 1760, 3036, 3038, 3130, 3130, 3138, 3139, 3147, 3188, 3198, 3212, 3245, 3539, 3658
Zero-point energy: 674.2 kJ/mol
Entropy at 298.15 K (vibrations below 60 cm^-1 counted as 60): 592.0 J/(mol K)
Rotational constants (GHz): 0.565, 0.132, 0.110

CP(C)c1nc2ccccc2cc1OC[C@H]1CS[C@H]2CCC[C@H]2C1, C20H26NOPS

50
CP(C)c1nc2ccccc2cc1OC[C@H]1CS[C@H]2CCC[C@H]2C1 C20H26NOPS
H -3.2096 -3.6002 -2.8531
C 1.3039 0.3971 0.9456
H -1.6466 -0.2467 1.7487
C 4.6877 1.2905 2.1639
C -3.2561 -0.7257 -3.0015
C 0.6536 1.6546 1.1746
O 0.5068 -0.5544 0.4054
C 3.2850 3.6838 2.5227
H -3.0043 0.8840 1.7584
C -1.4620 -2.3723 -2.9424
C 5.3198 2.3938 2.6812
C 2.6134 2.5600 1.9925
C 1.1279 -1.7261 -0.1112
H -2.6162 -1.9218 -4.7041
P -1.0930 1.8426 0.6268
H -0.9145 4.2556 0.7625
C -2.6582 -2.9450 -2.1749
C -0.4664 -1.6488 -2.0378
C 3.3213 1.3509 1.8071
H -4.1556 -0.5306 -3.5825
C -1.0433 -2.9546 0.0385
H -2.9159 0.2310 -2.6077
N 1.2891 2.6878 1.6728
H 2.7202 4.5964 2.6508
H 0.5673 -3.3871 -1.2950
H -1.6654 1.1030 2.9040
H 0.3670 -1.2998 -2.6544
H -0.6473 -3.5474 0.8642
C -2.1611 -1.3793 -3.8738
H -1.4719 -0.6480 -4.2965
H -3.2173 -1.2884 -0.8919
C 4.6128 3.6017 2.8612
H -1.5534 -2.0903 0.4641
H -0.9476 -3.1645 -3.4900
C -1.9264 0.7944 1.8914
C -3.5220 -1.7191 -1.8461
H -4.5703 -1.9948 -1.7515
H 1.5258 -2.3272 0.7128
H 5.2257 0.3621 2.0222
C 2.6245 0.2434 1.2611
S -2.2361 -4.0230 -0.7910
H -0.9298 -0.7528 -1.6162
H 6.3651 2.3399 2.9512
H -1.1571 3.5646 2.3711
C -1.4498 3.4942 1.3249
H 5.1223 4.4637 3.2677
H 1.9555 -1.4347 -0.7655
C 0.0766 -2.4966 -0.8890
H 3.1465 -0.6899 1.1040
H -2.5206 3.6736 1.2244

Harmonic vibrations (cm^-1): 14, 18, 35, 62, 71, 78, 91, 114, 130, 144, 161, 172, 178, 182, 199, 218, 255, 270, 277, 286, 293, 316, 341, 362, 369, 376, 404, 452, 461, 470, 487, 560, 563, 577, 595, 617, 632, 664, 689, 719, 734, 752, 761, 778, 790, 794, 795, 823, 832, 862, 865, 877, 886, 888, 896, 905, 913, 923, 933, 957, 969, 972, 973, 980, 998, 1026, 1036, 1042, 1054, 1058, 1082, 1108, 1122, 1142, 1150, 1160, 1162, 1202, 1206, 1217, 1234, 1242, 1245, 1266, 1277, 1280, 1288, 1291, 1302, 1310, 1324, 1327, 1327, 1340, 1342, 1356, 1378, 1381, 1383, 1404, 1413, 1415, 1448, 1458, 1463, 1471, 1474, 1482, 1489, 1491, 1495, 1506, 1515, 1522, 1532, 1599, 1643, 1661, 3000, 3022, 3027, 3033, 3038, 3041, 3044, 3049, 3051, 3056, 3057, 3067, 3074, 3089, 3102, 3104, 3117, 3119, 3126, 3143, 3144, 3173, 3188, 3196, 3199, 3209
Zero-point energy: 1108.8 kJ/mol
Entropy at 298.15 K (vibrations below 60 cm^-1 counted as 60): 661.9 J/(mol K)
Rotational constants (GHz): 0.414, 0.107, 0.095

CP(C)c1nc2ccccc2cc1OC[C@H]1CS[C@@H]2CCC[C@@H]2C1, C20H26NOPS

50
CP(C)c1nc2ccccc2cc1OC[C@H]1CS[C@@H]2CCC[C@@H]2C1 C20H26NOPS
H -0.4098 0.8295 -0.5247
H -2.5127 5.3473 0.1446
C -2.4532 4.7591 -0.7702
H -2.4628 1.5941 -0.8521
H -2.6778 5.4256 -1.6048
H -3.6333 3.2405 0.2459
H -1.5612 3.5677 -2.9615
C 0.1993 -3.7327 0.9399
C 3.6408 -2.7817 3.1501
H -2.1658 -3.0086 -1.4133
C -1.3537 3.0513 -2.0175
N 1.3670 -3.2873 1.4932
H -0.5670 1.2944 -2.9614
H 0.1697 -5.4533 2.2164
O 1.9915 -0.2876 -0.3442
C 0.3636 1.4168 -1.0243
H 0.5966 2.5956 -2.7948
H 4.5146 -2.4927 3.7349
C 0.1249 -1.8256 -0.5600
C 1.2958 -1.4000 0.0046
C -1.0676 4.1587 -0.9996
H -0.3692 -1.2768 -1.3489
P 3.5393 -1.6585 1.7102
H 2.7471 -2.7384 3.7706
C -2.6674 2.4248 -1.5264
C -2.1858 -4.7215 -0.1345
H -3.2448 2.0309 -2.3620
H -1.9488 -6.3444 1.2717
H -0.3466 4.8872 -1.3738
C -0.4588 -3.0300 -0.0933
C 3.0811 -0.0988 2.5753
S -0.4640 3.5100 0.5829
C -1.6636 -3.5485 -0.6207
C -0.3563 -4.9372 1.4259
H 3.9120 0.1806 3.2231
H -4.3565 3.8039 -1.2482
H 1.1954 -0.1721 -2.2485
H 2.3554 1.0705 -1.7697
H -3.1062 -5.1131 -0.5441
H 1.6360 3.0823 -0.5025
C 0.8651 2.4613 -0.0368
C 1.8985 -2.1708 1.0547
C -3.4107 3.5508 -0.7728
H 1.3022 1.9841 0.8396
C 1.4987 0.4874 -1.4310
H 2.1830 -0.2145 3.1823
H 2.9331 0.6947 1.8479
C -0.2139 2.0711 -2.2763
H 3.7741 -3.8042 2.8060
C -1.5270 -5.4221 0.8982

Harmonic vibrations (cm^-1): 18, 21, 27, 50, 65, 75, 98, 104, 119, 156, 168, 171, 178, 185, 204, 214, 253, 260, 277, 288, 293, 322, 334, 358, 371, 391, 430, 459, 469, 487, 493, 561, 574, 594, 610, 623, 637, 646, 690, 720, 726, 730, 735, 761, 774, 794, 799, 814, 834, 841, 848, 864, 876, 886, 890, 907, 909, 920, 926, 939, 970, 972, 980, 997, 1013, 1031, 1037, 1046, 1059, 1086, 1094, 1104, 1117, 1150, 1153, 1160, 1166, 1195, 1204, 1220, 1235, 1242, 1254, 1266, 1274, 1278, 1298, 1302, 1307, 1310, 1320, 1327, 1334, 1338, 1342, 1365, 1376, 1382, 1392, 1404, 1410, 1416, 1444, 1459, 1462, 1467, 1472, 1483, 1487, 1489, 1490, 1496, 1514, 1517, 1531, 1599, 1640, 1660, 2996, 3009, 3020, 3030, 3034, 3038, 3043, 3044, 3057, 3060, 3063, 3074, 3094, 3096, 3102, 3108, 3117, 3123, 3125, 3146, 3150, 3171, 3187, 3196, 3200, 3209
Zero-point energy: 1108.9 kJ/mol
Entropy at 298.15 K (vibrations below 60 cm^-1 counted as 60): 663.3 J/(mol K)
Rotational constants (GHz): 0.297, 0.121, 0.096